**Conformers of CO[C@@]1(NC(=O)c2ccc3ccncc3c2)CN[C@@H]2CCS[C@H]21, computed (isolated molecules, atoms numbered as in the SMILES, hydrogens last, ±0.4 kJ/mol)**

conformer: shape, relative energy (kJ/mol)
1: C1-O2-C3-N4 -67°; O2-C3-N4-C5 176°; C3-N4-C5-O6 -8°; N4-C5-C7-C8 -158°, 0.00
2: C1-O2-C3-N4 40°; O2-C3-N4-C5 65°; C3-N4-C5-O6 8°; N4-C5-C7-C8 160°, 1.60
3: C1-O2-C3-N4 54°; O2-C3-N4-C5 169°; C3-N4-C5-O6 4°; N4-C5-C7-C8 159°, 1.66
4: C1-O2-C3-N4 178°; O2-C3-N4-C5 173°; C3-N4-C5-O6 -2°; N4-C5-C7-C8 23°, 3.51
5: C1-O2-C3-N4 177°; O2-C3-N4-C5 171°; C3-N4-C5-O6 -1°; N4-C5-C7-C8 -24°, 3.81